**Computed conformers (isolated molecules, atoms numbered as in the SMILES, hydrogens last, from a machine-learned potential, ±0.1 kcal/mol)**

**COC(=O)[C@H](O)CC(=O)Cc1cccs1**

conformer	shape	relative energy (kcal/mol)
1	C1-O2-C3-O4 6°; O2-C3-C5-O6 179°; C3-C5-O6-H20 6°; C3-C5-C7-C8 61°; C5-C7-C8-O9 -63°; hydrogen bond O6-H···O4 2.02 Å	0.00
2	C1-O2-C3-O4 1°; O2-C3-C5-O6 176°; C3-C5-O6-H20 6°; C3-C5-C7-C8 -82°; C5-C7-C8-O9 -32°; hydrogen bond O6-H···O4 2.04 Å	0.55
3	C1-O2-C3-O4 -2°; O2-C3-C5-O6 -16°; C3-C5-O6-H20 -56°; C3-C5-C7-C8 61°; C5-C7-C8-O9 10°; hydrogen bond O6-H···O9 2.19 Å	1.02
4	C1-O2-C3-O4 1°; O2-C3-C5-O6 -172°; C3-C5-O6-H20 -10°; C3-C5-C7-C8 170°; C5-C7-C8-O9 -139°; hydrogen bond O6-H···O4 2.06 Å	1.16

**CCC/C=C/[SiH3]**

conformer	shape	relative energy (kcal/mol)
1	C1-C2-C3-C4 179°; C2-C3-C4-C5 118°	0.00
2	C1-C2-C3-C4 65°; C2-C3-C4-C5 -119°	0.05
3	C1-C2-C3-C4 180°; C2-C3-C4-C5 0°	0.14
4	C1-C2-C3-C4 -65°; C2-C3-C4-C5 -113°	0.63
5	C1-C2-C3-C4 71°; C2-C3-C4-C5 11°	0.92

**CCC/C=C\[SiH3]**

conformer	shape	relative energy (kcal/mol)
1	C1-C2-C3-C4 -176°; C2-C3-C4-C5 -115°	0.00
2	C1-C2-C3-C4 68°; C2-C3-C4-C5 -118°	0.01
3	C1-C2-C3-C4 -61°; C2-C3-C4-C5 -108°	0.68
4	C1-C2-C3-C4 -180°; C2-C3-C4-C5 0°	2.53

**NC[C@H]1CC[C@@H](C#Cc2nc(F)cc([N+](=O)[O-])n2)C1**

conformer	shape	relative energy (kcal/mol)
1	H20-N1-C2-C3 178°; N1-C2-C3-C4 -54°; C13-C14-N15-O16 173°	0.00
2	H20-N1-C2-C3 68°; N1-C2-C3-C4 66°; C13-C14-N15-O16 -174°	0.29
3	H20-N1-C2-C3 68°; N1-C2-C3-C4 177°; C13-C14-N15-O16 1°	0.40
4	H20-N1-C2-C3 175°; N1-C2-C3-C4 65°; C13-C14-N15-O16 -1°	0.55
5	H20-N1-C2-C3 -67°; N1-C2-C3-C4 64°; C13-C14-N15-O16 -178°	0.60

**CC(C)C/C=C\CC=O**

conformer	shape	relative energy (kcal/mol)
1	C1-C2-C4-C5 68°; C2-C4-C5-C6 -104°; C5-C6-C7-C8 119°; C6-C7-C8-O9 -2°	0.00
2	C1-C2-C4-C5 64°; C2-C4-C5-C6 -121°; C5-C6-C7-C8 91°; C6-C7-C8-O9 -122°	0.00
3	C1-C2-C4-C5 65°; C2-C4-C5-C6 -118°; C5-C6-C7-C8 110°; C6-C7-C8-O9 114°	0.08
4	C1-C2-C4-C5 67°; C2-C4-C5-C6 -112°; C5-C6-C7-C8 -103°; C6-C7-C8-O9 -117°	0.14
5	C1-C2-C4-C5 67°; C2-C4-C5-C6 -111°; C5-C6-C7-C8 -80°; C6-C7-C8-O9 121°	0.19

**NC(=O)n1nnc(C(F)(F)F)c1Cc1onnc1Sc1ncsn1**

conformer	shape	relative energy (kcal/mol)
1	H25-N1-C2-O3 -178°; N1-C2-N4-N5 11°; N6-C7-C8-F9 -163°; C7-C12-C13-C14 -78°; C12-C13-C14-O15 135°	0.00
2	H25-N1-C2-O3 0°; N1-C2-N4-N5 0°; N6-C7-C8-F9 -174°; C7-C12-C13-C14 -107°; C12-C13-C14-O15 -138°	0.16
3	H25-N1-C2-O3 -3°; N1-C2-N4-N5 15°; N6-C7-C8-F9 -165°; C7-C12-C13-C14 -76°; C12-C13-C14-O15 132°	0.20
4	H25-N1-C2-O3 -180°; N1-C2-N4-N5 3°; N6-C7-C8-F9 -8°; C7-C12-C13-C14 -115°; C12-C13-C14-O15 24°	2.89